**Binding of pairs of molecules, computed (gas phase, best geometry found, against the relaxed molecules far apart, from a machine-learned potential, ±0.4 kJ/mol)**

| pair | energy gained on contact (kJ/mol) |
| --- | --- |
| O=COCS with CNC(C)=O (N-methylacetamide) | 15 |
| F (hydrogen fluoride) with C#C (acetylene) | 18 |
| C=CC1=CCC1 with C1CCOC1 (tetrahydrofuran) | 19 |
| CC=C=CCN with Cc1ccccc1 (toluene) | 19 |
| C=C(C)C#[N+][O-] with CS (methanethiol) | 19 |
| CN (methylamine) with CC#N (acetonitrile) | 20 |
| CCC/C=C/F with c1cc[nH]c1 (pyrrole) | 20 |
| CF (fluoromethane) with OO (hydrogen peroxide) | 22 |
| CS(C)=O (dimethyl sulfoxide) with CSSC (dimethyl disulfide) | 26 |
| N#CN1CC1 with N#Cc1ccccc1 (benzonitrile) | 33 |
| O (water) with CS(C)(=O)=O (dimethyl sulfone) | 35 |
| N/C=C/C=C/[SiH3] with F (hydrogen fluoride) | 37 |

21
O=COCS and CNC(C)=O, energy gained on contact 15 kJ/mol
O -0.6649 -2.1001 -0.0422
C -0.7353 -2.4383 1.1115
O -0.9037 -1.6260 2.1515
C -1.0155 -0.2261 1.8186
S -1.4965 0.7071 3.2592
H -0.6715 -3.4724 1.4565
H -1.7944 -0.0949 1.0711
H -0.0711 0.1219 1.4113
H -0.2987 0.6895 3.8519
C -1.0295 1.5025 -1.7226
N 0.0013 0.5349 -1.4204
C 1.2973 0.9155 -1.3341
C 2.2716 -0.1718 -0.9475
O 1.6572 2.0622 -1.5484
H -0.7336 2.0993 -2.5814
H -1.9511 0.9741 -1.9511
H -1.2005 2.1838 -0.8877
H -0.2556 -0.3986 -1.1473
H 2.7039 0.0785 0.0201
H 3.0800 -0.1855 -1.6738
H 1.8105 -1.1557 -0.8951

6
F and C#C, energy gained on contact 18 kJ/mol
F -2.1150 -0.4098 0.4794
H -1.2262 -0.2437 0.2857
C 0.9842 0.0935 0.3878
C 0.6809 0.2311 -0.7691
H 1.2614 -0.0253 1.4068
H 0.4148 0.3542 -1.7905